**Enthalpies of isomers, calculated (isolated molecules, 298.15 K)**

C7H10O5 (±0.9 kJ/mol)

isomer,ΔH relative to the lowest isomer listed (kJ/mol)
O=C(/C=C\[C@H](O)C(=O)O)CCO,0
O=C(/C=C/[C@H](O)C(=O)O)CCO,0

C12H21BBrN3O4S (±1.3 kJ/mol)

isomer,ΔH relative to the lowest isomer listed (kJ/mol)
C#C[C@H]1C[C@H](N)[C@](S)([C@H](C=C)O[C@@](C)(Br)N(O)B(O)OC)N1,21
C#C[C@H]1C[C@H](N)[C@](S)([C@@H](C=C)O[C@](C)(Br)N(O)B(O)OC)N1,5
C#C[C@H]1C[C@@H](N)[C@](S)([C@H](C=C)O[C@@](C)(Br)N(O)B(O)OC)N1,0

CH3NO (±0.7 kJ/mol)

isomer,ΔH relative to the lowest isomer listed (kJ/mol)
C=NO,209
N=CO,46
NC=O,0

C17H32N2O (±1.3 kJ/mol)

isomer,ΔH relative to the lowest isomer listed (kJ/mol)
CN(C)[C@H]1CCC[C@H]2[C@@H](NO)CCC[C@@]23CCC[C@H]3C1,35
CN(C)[C@H]1CCC[C@H]2[C@H](NO)CCC[C@@]23CCC[C@H]3C1,15
CN(C)[C@H]1CCC[C@H]2[C@@H](NO)CCC[C@]23CCC[C@H]3C1,8
CN(C)[C@H]1CCC[C@H]2[C@H](NO)CCC[C@@]23CCC[C@@H]3C1,0

C10H13BO3S (±3 kJ/mol)

isomer,ΔH relative to the lowest isomer listed (kJ/mol)
Cc1ccc(CC(=S)OCB(O)O)cc1,60
O=C(CCc1ccccc1)SCB(O)O,0

C6H13N3OSi (±2 kJ/mol)

isomer,ΔH relative to the lowest isomer listed (kJ/mol)
C[Si](C)(C)COc1cnn[nH]1,187
Cc1nc(N[Si](C)(C)C)no1,8
C[Si](C)(CCO)n1cncn1,0

C5H3ClN2 (±1.5 kJ/mol)

isomer,ΔH relative to the lowest isomer listed (kJ/mol)
C#Cc1cc(Cl)[nH]n1,180
C#Cc1cc(Cl)n[nH]1,172
N#Cc1ccc(Cl)[nH]1,0

C10H10O3 (±1 kJ/mol)

isomer,ΔH relative to the lowest isomer listed (kJ/mol)
O=C(O)[C@H]1C[C@H]1/C=C\c1ccco1,6
O=C(O)[C@H]1C[C@@H]1/C=C\c1ccco1,2
O=C(O)[C@H]1C[C@H]1/C=C/c1ccco1,1
O=C(O)[C@H]1C[C@@H]1/C=C/c1ccco1,0